Distorted molecules: calculated positions (Å) and forces (eV/Å, ±0.009); atoms in the order of the SMILES, hydrogens last

## O=C(O)C[C@H]1C[C@@H]1C1CCC1

Energy above the relaxed shape: 2.929 eV

atom,x (Å),y (Å),z (Å),Fx (eV/Å),Fy (eV/Å),Fz (eV/Å)
O1,-0.396,1.553,-2.404,17.703,2.275,-2.498
C2,-1.437,1.426,-2.207,-14.832,-1.977,2.051
O3,-2.325,1.404,-3.219,-2.457,-0.185,-0.225
C4,-2.108,1.198,-0.916,-0.710,2.074,1.241
C5,-1.179,1.125,0.237,-1.249,-6.125,0.934
C6,-1.614,0.218,1.558,5.602,2.336,-4.562
C7,-0.596,-0.352,0.479,1.554,4.149,2.993
C8,0.909,-0.390,0.928,-1.482,-2.099,-4.359
C9,2.054,-0.557,-0.228,-2.145,0.475,-0.407
C10,2.788,-1.465,0.712,-0.455,1.529,2.022
C11,1.478,-1.660,1.475,1.826,1.962,4.745
H12,-1.881,1.560,-4.044,0.541,0.105,-0.424
H13,-2.715,0.358,-1.046,-0.993,-1.393,0.121
H14,-2.785,2.048,-0.726,-0.096,-0.233,-0.424
H15,-0.504,1.892,0.300,1.548,1.684,0.666
H16,-1.090,0.654,2.363,-0.319,-0.158,1.336
H17,-2.526,-0.163,1.475,-3.729,-1.204,0.501
H18,-0.872,-1.145,-0.131,-0.792,-1.150,-1.130
H19,1.156,0.423,1.476,0.586,2.582,1.913
H20,1.626,-1.094,-1.087,0.022,-0.106,0.336
H21,2.476,0.332,-0.651,0.520,0.538,0.096
H22,3.231,-2.320,0.352,1.177,-1.793,-0.913
H23,3.461,-0.926,1.394,0.108,-0.090,-0.525
H24,1.542,-1.665,2.665,0.005,-0.208,-2.313
H25,0.977,-2.488,1.216,-1.932,-2.991,-1.176

## C#CC[C@H]1C(=O)NC(=O)[C@H]1C(F)(F)F

Energy above the relaxed shape: 0.448 eV

atom,x (Å),y (Å),z (Å),Fx (eV/Å),Fy (eV/Å),Fz (eV/Å)
C1,-3.286,-0.193,-1.232,-0.852,-0.358,-1.007
C2,-2.460,0.063,-0.409,0.470,0.092,0.908
C3,-1.496,0.376,0.625,1.009,-0.786,1.190
C4,-0.127,0.746,0.020,-1.360,-1.140,-1.348
C5,0.801,1.404,0.935,-0.697,2.624,3.508
O6,0.475,2.163,1.883,1.148,-1.999,-2.513
N7,2.074,1.090,0.553,2.084,1.655,1.402
C8,2.151,0.184,-0.470,-1.681,-0.343,0.405
O9,3.117,-0.175,-1.033,2.077,-0.440,-1.058
C10,0.733,-0.347,-0.699,-0.366,0.229,2.488
C11,0.618,-1.720,-0.010,-0.005,-1.040,-1.490
F12,-0.604,-2.297,-0.213,1.110,0.702,0.315
F13,1.528,-2.586,-0.558,-0.842,0.857,0.757
F14,0.835,-1.651,1.298,-0.019,-0.054,-0.110
H15,-4.006,-0.464,-1.969,0.104,0.100,0.105
H16,-1.817,1.220,1.234,-0.057,0.132,-0.146
H17,-1.362,-0.466,1.366,-0.333,0.706,-0.900
H18,-0.385,1.475,-0.744,0.235,0.296,-0.215
H19,2.927,1.568,0.976,-1.714,-1.021,-0.872
H20,0.530,-0.466,-1.718,-0.309,-0.211,-1.418